Deprotonation enthalpies, computed (isolated molecules, 298.15 K, machine-learned potential, ±0.02 eV):

O=CC1CCN(C(=O)O)C1:

ion formed	atom	deprotonation enthalpy (eV)
O=CC1CCN(C(=O)[O-])C1	O	14.818
O=C[C-]1CCN(C(=O)O)C1	C	15.370

O=CC1CCN(C(F)(F)F)C1:

ion formed	atom	deprotonation enthalpy (eV)
O=C[C-]1CCN(C(F)(F)F)C1	C	15.319

O=CC1CCN(C2CC2)C1:

ion formed	atom	deprotonation enthalpy (eV)
O=C[C-]1CCN(C2CC2)C1	C	15.737

O=CC1CCN(Cl)C1:

ion formed	atom	deprotonation enthalpy (eV)
O=C[C-]1CCN(Cl)C1	C	15.364

O=CC1CCN(O)C1:

ion formed	atom	deprotonation enthalpy (eV)
O=CC1CCN([O-])C1	O	15.504
O=C[C-]1CCN(O)C1	C	15.657

O=CC1CCN([N+](=O)[O-])C1:

ion formed	atom	deprotonation enthalpy (eV)
O=C[C-]1CCN([N+](=O)[O-])C1	C	15.106

O=CC1CCN(c2ccccc2)C1:

ion formed	atom	deprotonation enthalpy (eV)
O=C[C-]1CCN(c2ccccc2)C1	C	15.430

O=CN1CCC(O)C1:

ion formed	atom	deprotonation enthalpy (eV)
O=CN1CCC([O-])C1	O	15.707

O=[N+]([O-])C1CCN(Br)C1:

ion formed	atom	deprotonation enthalpy (eV)
O=[N+]([O-])[C-]1CCN(Br)C1	C	15.058

O=[N+]([O-])C1CCN(C2CC2)C1:

ion formed	atom	deprotonation enthalpy (eV)
O=[N+]([O-])[C-]1CCN(C2CC2)C1	C	15.317

O=[N+]([O-])C1CCN(Cc2ccccc2)C1:

ion formed	atom	deprotonation enthalpy (eV)
O=[N+]([O-])[C-]1CCN(Cc2ccccc2)C1	C	15.265